Bond lengths and angles, computed (isolated molecules, atoms numbered as in the SMILES, hydrogens last)

CCS(=O)(=O)[C@]1(C=O)CCC[C@@H]1OC:

bond: length (Å)
- C1-C2: 1.523
- C2-S3: 1.775
- S3=O4: 1.434
- S3=O5: 1.440
- S3-C6: 1.812
- C6-C7: 1.520
- C7=O8: 1.206
- C6-C9: 1.561
- C9-C10: 1.535
- C10-C11: 1.524
- C11-C12: 1.525
- C12-O13: 1.406
- O13-C14: 1.413
- C12-C6: 1.538

angle: value (degrees)
- C1-C2-S3: 108.8
- C2-S3-O4: 109.4
- C2-S3-O5: 107.2
- C2-S3-C6: 107.3
- O4-S3-O5: 119.1
- O4-S3-C6: 108.3
- O5-S3-C6: 104.9
- S3-C6-C7: 107.8
- S3-C6-C9: 105.0
- S3-C6-C12: 115.6
- C7-C6-C9: 109.8
- C7-C6-C12: 113.2
- C9-C6-C12: 105.1
- C6-C7-O8: 123.7

C=COC/C=C\c1ccc(OC)cc1:

bond: length (Å)
- C1=C2: 1.334
- C2-O3: 1.353
- O3-C4: 1.429
- C4-C5: 1.492
- C5=C6: 1.340
- C6-C7: 1.469
- C7:C8: 1.402
- C8:C9: 1.381
- C9:C10: 1.397
- C10-O11: 1.359
- O11-C12: 1.414
- C10:C13: 1.391
- C13:C14: 1.394
- C14:C7: 1.394

angle: value (degrees)
- C1-C2-O3: 127.9
- C2-O3-C4: 115.5
- O3-C4-C5: 109.0
- C4-C5-C6: 125.0
- C5-C6-C7: 127.4
- C6-C7-C8: 119.2
- C6-C7-C14: 122.9
- C8-C7-C14: 117.8
- C7-C8-C9: 121.4
- C8-C9-C10: 119.9
- C9-C10-O11: 115.8
- C9-C10-C13: 119.7
- O11-C10-C13: 124.5
- C10-O11-C12: 116.9

N#C[C@H]1C=CCC[C@@H]1[SiH3]:

bond: length (Å)
- N1#C2: 1.157
- C2-C3: 1.469
- C3-C4: 1.513
- C4=C5: 1.332
- C5-C6: 1.499
- C6-C7: 1.524
- C7-C8: 1.533
- C8-Si9: 1.882
- C8-C3: 1.542

angle: value (degrees)
- N1-C2-C3: 179.2
- C2-C3-C4: 109.4
- C2-C3-C8: 110.7
- C4-C3-C8: 112.3
- C3-C4-C5: 122.9
- C4-C5-C6: 123.7
- C5-C6-C7: 111.6
- C6-C7-C8: 111.2
- C7-C8-Si9: 111.0
- C7-C8-C3: 108.7
- Si9-C8-C3: 113.0

O=[N+]([O-])[C@]1(O)c2ccncc2C[C@H]1C(F)(F)F:

bond: length (Å)
- O1=N2: 1.215
- N2-O3: 1.220
- N2-C4: 1.554
- C4-O5: 1.367
- C4-C6: 1.497
- C6:C7: 1.383
- C7:C8: 1.391
- C8:N9: 1.339
- N9:C10: 1.334
- C10:C11: 1.389
- C11-C12: 1.502
- C12-C13: 1.546
- C13-C14: 1.515
- C14-F15: 1.340
- C14-F16: 1.332
- C14-F17: 1.335
- C13-C4: 1.563
- C11:C6: 1.381

angle: value (degrees)
- O1-N2-O3: 126.2
- O1-N2-C4: 117.1
- O3-N2-C4: 116.6
- N2-C4-O5: 108.0
- N2-C4-C6: 109.6
- N2-C4-C13: 104.1
- O5-C4-C6: 112.0
- O5-C4-C13: 118.5
- C6-C4-C13: 104.1
- C4-C6-C7: 128.0
- C4-C6-C11: 111.1
- C7-C6-C11: 120.9
- C6-C7-C8: 116.3
- C7-C8-N9: 124.1

O=[N+]([O-])[C@]1(O)c2ccncc2C[C@@H]1C(F)(F)F:

bond: length (Å)
- O1=N2: 1.220
- N2-O3: 1.213
- N2-C4: 1.553
- C4-O5: 1.370
- C4-C6: 1.501
- C6:C7: 1.382
- C7:C8: 1.392
- C8:N9: 1.338
- N9:C10: 1.336
- C10:C11: 1.388
- C11-C12: 1.505
- C12-C13: 1.537
- C13-C14: 1.508
- C14-F15: 1.337
- C14-F16: 1.334
- C14-F17: 1.339
- C13-C4: 1.553
- C11:C6: 1.385

angle: value (degrees)
- O1-N2-O3: 126.3
- O1-N2-C4: 116.2
- O3-N2-C4: 117.5
- N2-C4-O5: 107.9
- N2-C4-C6: 108.7
- N2-C4-C13: 109.2
- O5-C4-C6: 113.3
- O5-C4-C13: 115.7
- C6-C4-C13: 101.7
- C4-C6-C7: 128.4
- C4-C6-C11: 110.7
- C7-C6-C11: 120.8
- C6-C7-C8: 116.3
- C7-C8-N9: 124.1

COC[C@H]1CC[C@@H](c2ccc(F)cc2)C1=O:

bond: length (Å)
- C1-O2: 1.410
- O2-C3: 1.414
- C3-C4: 1.516
- C4-C5: 1.533
- C5-C6: 1.535
- C6-C7: 1.534
- C7-C8: 1.499
- C8:C9: 1.397
- C9:C10: 1.388
- C10:C11: 1.384
- C11-F12: 1.345
- C11:C13: 1.380
- C13:C14: 1.392
- C7-C15: 1.529
- C15=O16: 1.204
- C15-C4: 1.530
- C14:C8: 1.392

angle: value (degrees)
- C1-O2-C3: 111.5
- O2-C3-C4: 108.4
- C3-C4-C5: 114.8
- C3-C4-C15: 108.5
- C5-C4-C15: 104.7
- C4-C5-C6: 105.2
- C5-C6-C7: 104.5
- C6-C7-C8: 115.9
- C6-C7-C15: 103.1
- C8-C7-C15: 114.3
- C7-C8-C9: 120.1
- C7-C8-C14: 121.1
- C9-C8-C14: 118.8
- C8-C9-C10: 120.9